## Geometry and vibrations, computed (isolated molecules, Å, at the energy minimum)

### COC(=O)[C@H]1C[C@H](N)OC1=O, C6H9NO4

Harmonic vibrations (cm^-1): 36, 72, 106, 119, 151, 211, 225, 285, 341, 375, 386, 493, 518, 601, 628, 674, 736, 782, 820, 870, 888, 947, 997, 1004, 1024, 1087, 1151, 1185, 1202, 1211, 1214, 1235, 1263, 1305, 1344, 1380, 1385, 1462, 1480, 1487, 1498, 1506, 1676, 1787, 1841, 3068, 3070, 3120, 3139, 3150, 3154, 3188, 3528, 3622
Zero-point energy: 419 kJ/mol
Entropy at 298.15 K (vibrations below 60 cm^-1 counted as 60): 426.9 J/(mol K)
Rotational constants (GHz): 2.151, 0.759, 0.635

20
COC(=O)[C@H]1C[C@H](N)OC1=O C6H9NO4
C -3.516 -0.274 0.333
O -2.384 0.454 -0.164
C -1.209 0.030 0.299
O -1.072 -0.854 1.107
C -0.059 0.779 -0.337
C 1.174 0.795 0.551
C 1.918 -0.474 0.163
N 3.317 -0.366 0.321
O 1.533 -0.697 -1.239
C 0.411 -0.027 -1.553
O -0.112 -0.076 -2.627
H -4.381 0.192 -0.123
H -3.442 -1.318 0.043
H -3.562 -0.203 1.416
H -0.404 1.751 -0.675
H 0.947 0.808 1.613
H 1.796 1.658 0.309
H 1.554 -1.337 0.714
H 3.791 -1.225 0.086
H 3.700 0.383 -0.238

### COC(=O)[C@H]1C[C@@H](N)OC1=O, C6H9NO4

Harmonic vibrations (cm^-1): 43, 87, 106, 133, 156, 203, 218, 316, 368, 399, 410, 494, 500, 606, 664, 708, 760, 791, 836, 854, 894, 942, 968, 1010, 1028, 1092, 1161, 1171, 1185, 1195, 1212, 1234, 1263, 1319, 1346, 1388, 1392, 1456, 1482, 1493, 1498, 1506, 1672, 1778, 1836, 3071, 3092, 3127, 3135, 3155, 3156, 3190, 3507, 3616
Zero-point energy: 420 kJ/mol
Entropy at 298.15 K (vibrations below 60 cm^-1 counted as 60): 421.9 J/(mol K)
Rotational constants (GHz): 1.864, 0.869, 0.711

20
COC(=O)[C@H]1C[C@@H](N)OC1=O C6H9NO4
C -1.451 -0.117 -3.005
O -0.322 0.330 -2.238
C -0.448 0.169 -0.924
O -1.439 -0.263 -0.385
C 0.810 0.566 -0.189
C 0.545 1.139 1.197
C 0.696 -0.055 2.144
N -0.551 -0.614 2.510
O 1.561 -0.989 1.411
C 1.603 -0.715 0.098
O 2.178 -1.390 -0.705
H -1.188 0.073 -4.039
H -2.340 0.440 -2.722
H -1.618 -1.177 -2.837
H 1.411 1.201 -0.832
H -0.441 1.582 1.299
H 1.297 1.890 1.430
H 1.264 0.183 3.038
H -0.438 -1.458 3.052
H -1.130 -0.794 1.699

### CN(C)c1cccc(/N=N/c2ccc([C@H](O)C3(C)CC3)cn2)c1, C18H22N4O

Harmonic vibrations (cm^-1): 12, 26, 38, 41, 54, 70, 83, 98, 122, 128, 171, 187, 202, 218, 224, 242, 268, 282, 286, 289, 311, 326, 343, 378, 392, 410, 412, 447, 468, 484, 525, 544, 556, 580, 600, 636, 648, 684, 695, 743, 749, 787, 798, 799, 832, 867, 882, 884, 892, 901, 940, 947, 950, 962, 976, 984, 1000, 1002, 1029, 1038, 1041, 1051, 1084, 1086, 1094, 1106, 1125, 1134, 1140, 1151, 1170, 1188, 1198, 1219, 1227, 1242, 1250, 1276, 1288, 1312, 1326, 1336, 1345, 1358, 1369, 1384, 1418, 1424, 1433, 1449, 1462, 1474, 1486, 1497, 1498, 1502, 1503, 1508, 1519, 1521, 1527, 1535, 1546, 1615, 1628, 1638, 1652, 2986, 2986, 2991, 3027, 3088, 3092, 3097, 3115, 3135, 3144, 3144, 3148, 3154, 3190, 3199, 3213, 3225, 3227, 3236, 3242, 3248, 3842
Zero-point energy: 984 kJ/mol
Entropy at 298.15 K (vibrations below 60 cm^-1 counted as 60): 650.1 J/(mol K)
Rotational constants (GHz): 0.786, 0.081, 0.077

45
CN(C)c1cccc(/N=N/c2ccc([C@H](O)C3(C)CC3)cn2)c1 C18H22N4O
C -2.970 2.757 -5.987
N -2.559 1.882 -4.908
C -3.626 1.367 -4.075
C -1.337 2.132 -4.302
C -0.349 2.903 -4.953
C 0.893 3.108 -4.373
C 1.198 2.568 -3.130
C 0.221 1.829 -2.475
N 0.598 1.321 -1.200
N -0.315 0.720 -0.591
C 0.104 0.203 0.672
C 1.446 -0.013 0.996
C 1.740 -0.543 2.238
C 0.696 -0.834 3.119
C 0.956 -1.436 4.477
O 1.971 -0.719 5.169
C 1.383 -2.888 4.378
C 0.376 -3.774 3.691
C 2.838 -3.204 4.193
C 2.163 -3.476 5.516
C -0.599 -0.573 2.688
N -0.907 -0.079 1.486
C -1.036 1.613 -3.039
H -3.953 2.448 -6.329
H -3.019 3.809 -5.682
H -2.289 2.676 -6.832
H -3.891 2.047 -3.258
H -3.345 0.408 -3.643
H -4.503 1.205 -4.695
H -0.549 3.341 -5.918
H 1.628 3.699 -4.901
H 2.158 2.714 -2.657
H 2.214 0.233 0.279
H 2.763 -0.730 2.532
H 0.020 -1.403 5.050
H 1.713 0.205 5.193
H 0.244 -3.496 2.645
H 0.705 -4.812 3.726
H -0.598 -3.715 4.182
H 3.539 -2.383 4.176
H 3.084 -4.043 3.559
H 1.951 -4.502 5.779
H 2.430 -2.826 6.334
H -1.438 -0.781 3.343
H -1.749 1.040 -2.470

### NC(=O)[C@H]1CNC[C@H]1CC(F)F, C7H12F2N2O

Harmonic vibrations (cm^-1): 46, 64, 89, 100, 144, 169, 239, 294, 303, 340, 394, 422, 480, 503, 549, 570, 612, 684, 716, 787, 832, 864, 878, 884, 941, 990, 1020, 1043, 1068, 1090, 1107, 1140, 1150, 1162, 1165, 1218, 1237, 1241, 1268, 1303, 1315, 1337, 1355, 1382, 1392, 1415, 1427, 1440, 1454, 1486, 1524, 1535, 1620, 1747, 3001, 3030, 3051, 3057, 3077, 3093, 3103, 3115, 3134, 3492, 3572, 3697
Zero-point energy: 526 kJ/mol
Entropy at 298.15 K (vibrations below 60 cm^-1 counted as 60): 446.2 J/(mol K)
Rotational constants (GHz): 1.425, 0.651, 0.542

24
NC(=O)[C@H]1CNC[C@H]1CC(F)F C7H12F2N2O
N -0.991 1.657 -1.389
C -1.468 0.709 -0.553
O -2.437 0.885 0.171
C -0.693 -0.599 -0.511
C -0.058 -1.010 -1.834
N 1.120 -0.138 -1.915
C 1.655 0.028 -0.549
C 0.558 -0.498 0.393
C 0.414 0.336 1.657
C -0.613 -0.210 2.612
F -0.594 0.519 3.760
F -0.289 -1.493 2.956
H -1.467 2.540 -1.427
H -0.166 1.469 -1.941
H -1.389 -1.347 -0.140
H -0.712 -0.848 -2.690
H 0.197 -2.074 -1.788
H 1.813 -0.493 -2.555
H 2.587 -0.519 -0.398
H 1.855 1.085 -0.361
H 0.808 -1.519 0.683
H 0.132 1.361 1.412
H 1.367 0.369 2.188
H -1.628 -0.208 2.222